Conformers, calculated (gas phase, atoms numbered as in the SMILES, hydrogens last, ±0.4 kJ/mol):

**C[S@](=O)/C=C/C=C/C=C\c1ccccc1**

| conformer | shape | energy above the lowest (kJ/mol) |
| --- | --- | --- |
| 1 | C1-S2-C4-C5 117°; C4-C5-C6-C7 179°; C6-C7-C8-C9 -176°; C8-C9-C10-C11 -143° | 0.0 |
| 2 | C1-S2-C4-C5 117°; C4-C5-C6-C7 179°; C6-C7-C8-C9 -177°; C8-C9-C10-C11 -141° | 0.0 |
| 3 | C1-S2-C4-C5 119°; C4-C5-C6-C7 -180°; C6-C7-C8-C9 176°; C8-C9-C10-C11 -40° | 0.1 |
| 4 | C1-S2-C4-C5 -121°; C4-C5-C6-C7 -179°; C6-C7-C8-C9 176°; C8-C9-C10-C11 -40° | 5.9 |

**C[S@](=O)/C=C/C=C\C=C/c1ccccc1**

| conformer | shape | energy above the lowest (kJ/mol) |
| --- | --- | --- |
| 1 | C1-S2-C4-C5 117°; C4-C5-C6-C7 177°; C6-C7-C8-C9 174°; C8-C9-C10-C11 142° | 0.0 |
| 2 | C1-S2-C4-C5 118°; C4-C5-C6-C7 179°; C6-C7-C8-C9 -175°; C8-C9-C10-C11 42° | 0.1 |
| 3 | C1-S2-C4-C5 116°; C4-C5-C6-C7 170°; C6-C7-C8-C9 -51°; C8-C9-C10-C11 -42° | 6.6 |
| 4 | C1-S2-C4-C5 -113°; C4-C5-C6-C7 -168°; C6-C7-C8-C9 50°; C8-C9-C10-C11 35° | 11.8 |
| 5 | C1-S2-C4-C5 -122°; C4-C5-C6-C7 165°; C6-C7-C8-C9 -47°; C8-C9-C10-C11 135° | 15.3 |

**C[S@](=O)/C=C/C=C\C=C\c1ccccc1**

| conformer | shape | energy above the lowest (kJ/mol) |
| --- | --- | --- |
| 1 | C1-S2-C4-C5 118°; C4-C5-C6-C7 179°; C6-C7-C8-C9 180°; C8-C9-C10-C11 -176° | 0.0 |
| 2 | C1-S2-C4-C5 -121°; C4-C5-C6-C7 -180°; C6-C7-C8-C9 -179°; C8-C9-C10-C11 -172° | 8.0 |
| 3 | C1-S2-C4-C5 -120°; C4-C5-C6-C7 -179°; C6-C7-C8-C9 178°; C8-C9-C10-C11 -11° | 8.0 |
| 4 | C1-S2-C4-C5 117°; C4-C5-C6-C7 -40°; C6-C7-C8-C9 174°; C8-C9-C10-C11 171° | 13.4 |

**CS/C=C/C=C/C=C/C(=O)O**

| conformer | shape | energy above the lowest (kJ/mol) |
| --- | --- | --- |
| 1 | C1-S2-C3-C4 180°; C3-C4-C5-C6 -180°; C5-C6-C7-C8 180°; C7-C8-C9-O10 0°; C8-C9-O11-H21 180° | 0.0 |
| 2 | C1-S2-C3-C4 179°; C3-C4-C5-C6 -180°; C5-C6-C7-C8 -180°; C7-C8-C9-O10 -180°; C8-C9-O11-H21 -180° | 1.7 |
| 3 | C1-S2-C3-C4 -152°; C3-C4-C5-C6 25°; C5-C6-C7-C8 179°; C7-C8-C9-O10 0°; C8-C9-O11-H21 180° | 12.2 |
| 4 | C1-S2-C3-C4 167°; C3-C4-C5-C6 180°; C5-C6-C7-C8 -17°; C7-C8-C9-O10 0°; C8-C9-O11-H21 -180° | 13.6 |

**CS/C=C/C=C/C=C\C(=O)O**

| conformer | shape | energy above the lowest (kJ/mol) |
| --- | --- | --- |
| 1 | C1-S2-C3-C4 -160°; C3-C4-C5-C6 180°; C5-C6-C7-C8 180°; C7-C8-C9-O10 0°; C8-C9-O11-H21 180° | 0.0 |
| 2 | C1-S2-C3-C4 -179°; C3-C4-C5-C6 -180°; C5-C6-C7-C8 -180°; C7-C8-C9-O10 0°; C8-C9-O11-H21 180° | 0.1 |
| 3 | C1-S2-C3-C4 -156°; C3-C4-C5-C6 -180°; C5-C6-C7-C8 -179°; C7-C8-C9-O10 -179°; C8-C9-O11-H21 -180° | 6.0 |
| 4 | C1-S2-C3-C4 -178°; C3-C4-C5-C6 180°; C5-C6-C7-C8 -180°; C7-C8-C9-O10 -180°; C8-C9-O11-H21 -180° | 6.1 |
| 5 | C1-S2-C3-C4 -154°; C3-C4-C5-C6 22°; C5-C6-C7-C8 178°; C7-C8-C9-O10 -3°; C8-C9-O11-H21 -180° | 10.6 |

**CS/C=C/C=C\C=C/C(=O)O**

| conformer | shape | energy above the lowest (kJ/mol) |
| --- | --- | --- |
| 1 | C1-S2-C3-C4 -180°; C3-C4-C5-C6 180°; C5-C6-C7-C8 -180°; C7-C8-C9-O10 0°; C8-C9-O11-H21 180° | 0.0 |
| 2 | C1-S2-C3-C4 179°; C3-C4-C5-C6 -179°; C5-C6-C7-C8 -180°; C7-C8-C9-O10 179°; C8-C9-O11-H21 180° | 5.9 |
| 3 | C1-S2-C3-C4 152°; C3-C4-C5-C6 -38°; C5-C6-C7-C8 169°; C7-C8-C9-O10 -2°; C8-C9-O11-H21 180° | 10.9 |
| 4 | C1-S2-C3-C4 155°; C3-C4-C5-C6 -36°; C5-C6-C7-C8 168°; C7-C8-C9-O10 -1°; C8-C9-O11-H21 -180° | 11.0 |
| 5 | C1-S2-C3-C4 154°; C3-C4-C5-C6 -37°; C5-C6-C7-C8 168°; C7-C8-C9-O10 -179°; C8-C9-O11-H21 -180° | 16.8 |